A distorted molecule: calculated positions (Å), relaxed positions (Å), forces (meV/Å, ±9) and work on the way back, half of force times distance (meV); atoms in the order of the SMILES, hydrogens last

C=C[C@H](OC)OC/C=C\O

C1: at (-2.611, 0.311, -0.931); relaxed (-2.618, 0.278, -0.961); force (-457, -617, 396); work (6)
C2: at (-2.214, -0.544, 0.016); relaxed (-2.224, -0.523, 0.025); force (-1916, 704, 537); work (19)
C3: at (-0.850, -1.030, 0.203); relaxed (-0.812, -1.017, 0.180); force (1802, -274, -1024); work (44)
O4: at (-0.620, -1.254, 1.550); relaxed (-0.596, -1.243, 1.539); force (734, -291, -80); work (8)
C5: at (0.653, -1.899, 1.794); relaxed (0.632, -1.906, 1.791); force (-1300, -862, -376); work (17)
O6: at (0.158, -0.151, -0.385); relaxed (0.154, -0.153, -0.382); force (-792, -426, 584); work (3)
C7: at (0.299, 1.112, 0.297); relaxed (0.309, 1.102, 0.289); force (839, -957, -349); work (10)
C8: at (1.372, 1.896, -0.370); relaxed (1.387, 1.897, -0.372); force (1410, 827, -1146); work (12)
C9: at (2.164, 1.578, -1.437); relaxed (2.154, 1.544, -1.408); force (-2164, -1674, 1687); work (64)
O10: at (2.104, 0.370, -2.086); relaxed (2.124, 0.380, -2.102); force (850, 926, -489); work (17)
H11: at (-3.657, 0.599, -1.044); relaxed (-3.650, 0.580, -1.050); force (400, -79, 137); work (2)
H12: at (-1.906, 0.666, -1.643); relaxed (-1.915, 0.655, -1.691); force (401, 377, -495); work (8)
H13: at (-2.943, -0.912, 0.757); relaxed (-2.925, -0.901, 0.757); force (433, 103, -450); work (4)
H14: at (-0.711, -1.955, -0.406); relaxed (-0.670, -1.951, -0.376); force (89, 347, 517); work (10)
H15: at (1.483, -1.307, 1.464); relaxed (1.483, -1.294, 1.491); force (368, 467, -30); work (3)
H16: at (0.694, -2.879, 1.271); relaxed (0.672, -2.856, 1.251); force (-104, 527, 134); work (6)
H17: at (0.659, -2.097, 2.853); relaxed (0.674, -2.093, 2.858); force (237, 131, 272); work (3)
H18: at (0.570, 0.911, 1.334); relaxed (0.556, 0.921, 1.338); force (-78, 108, 134); work (1)
H19: at (-0.634, 1.626, 0.271); relaxed (-0.637, 1.648, 0.271); force (-727, 496, 88); work (7)
H20: at (1.587, 2.883, 0.045); relaxed (1.567, 2.875, 0.051); force (-241, -281, 15); work (4)
H21: at (2.918, 2.224, -1.795); relaxed (2.909, 2.217, -1.787); force (579, 508, -388); work (-6)
H22: at (1.414, -0.156, -1.683); relaxed (1.426, -0.160, -1.708); force (-362, -61, 326); work (-6)

Sum of the work: 236 meV. Energy above the relaxed shape: 237 meV